Interaction energies, computed (gas phase, molecules kept rigid in the shapes that they have in contact, zero with the same shapes far apart, ±0.1 kcal/mol)

N#CCC=S and acetaldehyde, CC=O, C···C

{"distance_angstrom": 2.87, "interaction_energy_kcal_per_mol": -3.6}
{"distance_angstrom": 3.07, "interaction_energy_kcal_per_mol": -6.3}
{"distance_angstrom": 3.27, "interaction_energy_kcal_per_mol": -6.9}
{"distance_angstrom": 3.47, "interaction_energy_kcal_per_mol": -6.6}
{"distance_angstrom": 3.67, "interaction_energy_kcal_per_mol": -5.9}
{"distance_angstrom": 3.97, "interaction_energy_kcal_per_mol": -4.7}
{"distance_angstrom": 4.27, "interaction_energy_kcal_per_mol": -3.7}
{"distance_angstrom": 4.77, "interaction_energy_kcal_per_mol": -2.5}
{"distance_angstrom": 5.27, "interaction_energy_kcal_per_mol": -1.7}
{"distance_angstrom": 6.27, "interaction_energy_kcal_per_mol": -0.9}
{"distance_angstrom": 7.27, "interaction_energy_kcal_per_mol": -0.5}
{"distance_angstrom": 9.27, "interaction_energy_kcal_per_mol": -0.2}

N#CC1=CC1 and formamide, NC=O, C···O

{"distance_angstrom": 2.72, "interaction_energy_kcal_per_mol": -2.5}
{"distance_angstrom": 2.92, "interaction_energy_kcal_per_mol": -4.9}
{"distance_angstrom": 3.12, "interaction_energy_kcal_per_mol": -5.4}
{"distance_angstrom": 3.32, "interaction_energy_kcal_per_mol": -5.1}
{"distance_angstrom": 3.52, "interaction_energy_kcal_per_mol": -4.6}
{"distance_angstrom": 3.82, "interaction_energy_kcal_per_mol": -3.6}
{"distance_angstrom": 4.12, "interaction_energy_kcal_per_mol": -2.8}
{"distance_angstrom": 4.62, "interaction_energy_kcal_per_mol": -1.9}
{"distance_angstrom": 5.12, "interaction_energy_kcal_per_mol": -1.4}
{"distance_angstrom": 6.12, "interaction_energy_kcal_per_mol": -0.8}
{"distance_angstrom": 7.12, "interaction_energy_kcal_per_mol": -0.5}
{"distance_angstrom": 9.12, "interaction_energy_kcal_per_mol": -0.2}

CN(C=O)CBr and chlorobenzene, Clc1ccccc1, Br···C

{"distance_angstrom": 3.34, "interaction_energy_kcal_per_mol": -3.3}
{"distance_angstrom": 3.54, "interaction_energy_kcal_per_mol": -5.3}
{"distance_angstrom": 3.74, "interaction_energy_kcal_per_mol": -5.8}
{"distance_angstrom": 3.94, "interaction_energy_kcal_per_mol": -5.5}
{"distance_angstrom": 4.14, "interaction_energy_kcal_per_mol": -5.0}
{"distance_angstrom": 4.44, "interaction_energy_kcal_per_mol": -4.0}
{"distance_angstrom": 4.74, "interaction_energy_kcal_per_mol": -3.1}
{"distance_angstrom": 5.24, "interaction_energy_kcal_per_mol": -2.0}
{"distance_angstrom": 5.74, "interaction_energy_kcal_per_mol": -1.3}
{"distance_angstrom": 6.74, "interaction_energy_kcal_per_mol": -0.6}
{"distance_angstrom": 7.74, "interaction_energy_kcal_per_mol": -0.3}
{"distance_angstrom": 9.74, "interaction_energy_kcal_per_mol": -0.1}

cyclopentane, C1CCCC1 and chlorine, ClCl, C···Cl

{"distance_angstrom": 3.37, "interaction_energy_kcal_per_mol": -0.8}
{"distance_angstrom": 3.57, "interaction_energy_kcal_per_mol": -1.8}
{"distance_angstrom": 3.77, "interaction_energy_kcal_per_mol": -2.0}
{"distance_angstrom": 3.97, "interaction_energy_kcal_per_mol": -1.9}
{"distance_angstrom": 4.17, "interaction_energy_kcal_per_mol": -1.7}
{"distance_angstrom": 4.47, "interaction_energy_kcal_per_mol": -1.3}
{"distance_angstrom": 4.77, "interaction_energy_kcal_per_mol": -0.9}
{"distance_angstrom": 5.27, "interaction_energy_kcal_per_mol": -0.5}
{"distance_angstrom": 5.77, "interaction_energy_kcal_per_mol": -0.3}
{"distance_angstrom": 6.77, "interaction_energy_kcal_per_mol": -0.1}
{"distance_angstrom": 7.77, "interaction_energy_kcal_per_mol": -0.1}
{"distance_angstrom": 9.77, "interaction_energy_kcal_per_mol": 0.0}